# Reaction enthalpies from bond strengths, calculated (gas phase, 298.15 K, bond dissociation enthalpies in kJ/mol, ±1.9 kJ/mol)

OCSSCC1CO1 + [H][H] → OCS + SCC1CO1
Broken: S-S in OCSSCC1CO1 287.0, H-H in [H][H] 435.4
Formed: S-H in OCS 365.5, S-H in SCC1CO1 367.3
ΔH = 722.4 - 732.8 = -10.4 kJ/mol